Conformers, computed (isolated molecules, atoms numbered as in the SMILES, hydrogens last, machine-learned potential, ±0.004 eV):

**CC/C(CCCO)=N\C**

conformer,shape,ΔE (eV)
1,C1-C2-C3-C4 86°; C2-C3-C4-C5 91°; C3-C4-C5-C6 53°; C4-C5-C6-O7 47°; C5-C6-O7-H21 -73°; hydrogen bond O7-H···N8 2.05 Å,0.000
2,C1-C2-C3-C4 87°; C2-C3-C4-C5 90°; C3-C4-C5-C6 81°; C4-C5-C6-O7 -67°; C5-C6-O7-H21 58°; hydrogen bond O7-H···N8 1.99 Å,0.046
3,C1-C2-C3-C4 86°; C2-C3-C4-C5 -162°; C3-C4-C5-C6 70°; C4-C5-C6-O7 59°; C5-C6-O7-H21 66°,0.110
4,C1-C2-C3-C4 87°; C2-C3-C4-C5 83°; C3-C4-C5-C6 -175°; C4-C5-C6-O7 65°; C5-C6-O7-H21 -177°,0.149
5,C1-C2-C3-C4 83°; C2-C3-C4-C5 104°; C3-C4-C5-C6 -59°; C4-C5-C6-O7 -57°; C5-C6-O7-H21 -63°,0.155

**CC/C(CCl)=N\C**

conformer,shape,ΔE (eV)
1,C1-C2-C3-C4 107°; C2-C3-C4-Cl5 -57°,0.000
2,C1-C2-C3-C4 86°; C2-C3-C4-Cl5 66°,0.013

**CC/C(CN)=N/C**

conformer,shape,ΔE (eV)
1,C1-C2-C3-C4 -173°; C2-C3-C4-N5 91°; C3-C4-N5-H15 -177°,0.000
2,C1-C2-C3-C4 64°; C2-C3-C4-N5 -107°; C3-C4-N5-H15 58°,0.016
3,C1-C2-C3-C4 76°; C2-C3-C4-N5 103°; C3-C4-N5-H15 56°,0.023

**CC/C(CN)=N\C**

conformer,shape,ΔE (eV)
1,C1-C2-C3-C4 98°; C2-C3-C4-N5 -175°; C3-C4-N5-H15 -52°,0.000
2,C1-C2-C3-C4 -88°; C2-C3-C4-N5 172°; C3-C4-N5-H15 -63°,0.012
3,C1-C2-C3-C4 87°; C2-C3-C4-N5 68°; C3-C4-N5-H15 -173°,0.056
4,C1-C2-C3-C4 75°; C2-C3-C4-N5 -96°; C3-C4-N5-H15 -62°,0.111

**CC/C(COC(F)(F)F)=N/C**

conformer,shape,ΔE (eV)
1,C1-C2-C3-C4 180°; C2-C3-C4-O5 112°; C3-C4-O5-C6 175°; C4-O5-C6-F7 -62°,0.000
2,C1-C2-C3-C4 177°; C2-C3-C4-O5 4°; C3-C4-O5-C6 107°; C4-O5-C6-F7 -176°,0.001
3,C1-C2-C3-C4 178°; C2-C3-C4-O5 125°; C3-C4-O5-C6 -81°; C4-O5-C6-F7 180°,0.015
4,C1-C2-C3-C4 -70°; C2-C3-C4-O5 -115°; C3-C4-O5-C6 -179°; C4-O5-C6-F7 179°,0.030
5,C1-C2-C3-C4 74°; C2-C3-C4-O5 -134°; C3-C4-O5-C6 77°; C4-O5-C6-F7 175°,0.053

**CC/C(C[Si](C)(C)C)=N\C**

conformer,shape,ΔE (eV)
1,C1-C2-C3-C4 87°; C2-C3-C4-Si5 95°; C3-C4-Si5-C6 -171°,0.000
2,C1-C2-C3-C4 80°; C2-C3-C4-Si5 -135°; C3-C4-Si5-C6 165°,0.040
3,C1-C2-C3-C4 -109°; C2-C3-C4-Si5 76°; C3-C4-Si5-C6 163°,0.045